# Enthalpies of isomers, calculated (gas phase, 298.15 K)

## C14H19FN2S (±0.3 kcal/mol)

isomer,relative enthalpy (kcal/mol)
F[C@H]1C[C@H](Cc2ccccn2)C[C@H]2NCSC[C@@H]12,5.9
F[C@H]1C[C@H](Cc2ccccn2)C[C@@H]2NCSC[C@@H]12,4.6
F[C@H]1C[C@@H](Cc2ccccn2)C[C@H]2NCSC[C@@H]12,1.7
F[C@H]1C[C@H](Cc2ccccn2)C[C@H]2NCSC[C@H]12,0.0

## C10H20N2O (±0.6 kcal/mol)

isomer,relative enthalpy (kcal/mol)
CC(=O)[C@]1(CN)CCN[C@@H](C)CC1,16.6
CC(C)(C)N1CCCC[C@H]1C(N)=O,0.0

## C12H15FO2S (±0.3 kcal/mol)

isomer,relative enthalpy (kcal/mol)
CS(=O)(=O)[C@H]1CC[C@H](c2ccc(F)cc2)C1,0.6
CS(=O)(=O)[C@H]1CC[C@@H](c2ccc(F)cc2)C1,0.0

## C7H8O5 (±0.2 kcal/mol)

isomer,relative enthalpy (kcal/mol)
COC(=O)C(=O)/C=C/[C@H](O)C=O,0.2
COC(=O)C(=O)/C=C\[C@H](O)C=O,0.0